## Proton affinities (calculated, isolated molecules, 298.15 K, from a machine-learned potential, ±2 kJ/mol)

### O=CC(O)CC(=O)CCCl

ion formed: atom, proton affinity (kJ/mol)
O=CC(O)CC(=[OH+])CCCl: O, 839

### CC(=O)NCC#CS(C)(=O)=O

CC(=[OH+])NCC#CS(C)(=O)=O: O, 865
CC(=O)NCC#CS(C)(=O)=[OH+]: O, 865

### CCc1ccc2ccc(C=O)cc2n1

CCc1ccc2ccc(C=O)cc2[nH+]1: N, 949
CCc1ccc2ccc(C=[OH+])cc2n1: O, 855

### C(=Cc1nnn[nH]1)c1ccccc1

C(=Cc1[nH]nn[nH+]1)c1ccccc1: N, 903
C(=Cc1n[nH+]n[nH]1)c1ccccc1: N, 891
C(=Cc1nn[nH+][nH]1)c1ccccc1: N, 837

### CC(N)N=O

CC([NH3+])N=O: N, 866